Relaxed molecules, computed positions (Å). Atoms in the order of the SMILES, hydrogens last

CS(=O)(=O)CCCBr:

Angles: C1–S2–O3 108°, C1–S2–O4 108°, C1–S2–C5 103°, O3–S2–O4 120°, O3–S2–C5 108°, O4–S2–C5 109°, S2–C5–C6 111°, C5–C6–C7 114°, C6–C7–Br8 111°

17
CS(=O)(=O)CCCBr
C 0.26 -0.32 2.59
S -0.61 0.12 1.12
O -1.90 -0.51 1.16
O -0.52 1.55 0.96
C 0.34 -0.66 -0.17
C -0.28 -0.41 -1.54
C -0.02 0.98 -2.10
Br 1.88 1.26 -2.42
H 0.26 -1.40 2.70
H 1.28 0.07 2.52
H -0.27 0.16 3.40
H 0.33 -1.73 0.07
H 1.36 -0.28 -0.11
H -1.36 -0.55 -1.48
H 0.11 -1.15 -2.23
H -0.33 1.76 -1.42
H -0.50 1.10 -3.06

CC(=O)[C@H]1CC[C@@H](c2cccs2)C1:

Angles: C1–C2–O3 121°, C1–C2–C4 115°, O3–C2–C4 123°, C2–C4–C5 111°, C2–C4–C13 114°, C5–C4–C13 106°, C4–C5–C6 103°, C5–C6–C7 103°, C6–C7–C8 112°, C6–C7–C13 103°, C8–C7–C13 113°, C7–C8–C9 130°, C7–C8–S12 119°, C9–C8–S12 111°, C8–C9–C10 113°, C9–C10–C11 112°, C10–C11–S12 111°, C8–S12–C11 92°, C4–C13–C7 106°

27
CC(=O)[C@H]1CC[C@@H](c2cccs2)C1
C 2.03 2.65 -0.77
C 0.75 1.87 -0.98
O -0.33 2.40 -0.89
C 0.93 0.39 -1.27
C 1.55 -0.35 -0.06
C 0.98 -1.76 -0.19
C -0.49 -1.51 -0.57
C -1.32 -1.14 0.63
C -1.82 0.07 1.02
C -2.53 0.01 2.25
C -2.55 -1.25 2.78
S -1.71 -2.36 1.78
C -0.38 -0.36 -1.60
H 2.65 2.59 -1.67
H 2.60 2.23 0.05
H 1.79 3.69 -0.56
H 1.63 0.32 -2.11
H 2.64 -0.32 -0.07
H 1.21 0.10 0.87
H 1.48 -2.29 -1.00
H 1.08 -2.34 0.73
H -0.92 -2.40 -1.04
H -1.69 0.97 0.44
H -3.00 0.86 2.72
H -3.02 -1.58 3.69
H -0.31 -0.79 -2.60
H -1.23 0.30 -1.58

COC[C@H]1C(=O)N[C@@H]1C(F)F:

Angles: C1–O2–C3 112°, O2–C3–C4 108°, C3–C4–C5 115°, C3–C4–C8 117°, C5–C4–C8 85°, C4–C5–O6 135°, C4–C5–N7 91°, O6–C5–N7 133°, C5–N7–C8 95°, C4–C8–N7 88°, C4–C8–C9 116°, N7–C8–C9 113°, C8–C9–F10 110°, C8–C9–F11 110°, F10–C9–F11 107°

20
COC[C@H]1C(=O)N[C@@H]1C(F)F
C -2.66 0.86 1.16
O -1.51 0.56 0.40
C -0.80 -0.53 0.94
C 0.34 -0.85 0.01
C -0.07 -1.10 -1.46
O -0.82 -1.84 -2.02
N 0.77 -0.10 -1.90
C 1.15 0.34 -0.56
C 2.63 0.30 -0.32
F 2.89 0.56 0.99
F 3.25 1.26 -1.05
H -3.35 0.01 1.18
H -2.39 1.11 2.19
H -3.15 1.71 0.69
H -1.44 -1.41 1.03
H -0.42 -0.27 1.94
H 0.96 -1.65 0.42
H 0.77 0.40 -2.77
H 0.76 1.32 -0.27
H 3.08 -0.66 -0.58

CCCN(C)/C=C/COC:

Angles: C1–C2–C3 113°, C2–C3–N4 115°, C3–N4–C5 117°, C3–N4–C6 119°, C5–N4–C6 118°, N4–C6–C7 127°, C6–C7–C8 121°, C7–C8–O9 114°, C8–O9–C10 112°

27
CCCN(C)/C=C/COC
C 1.73 0.52 1.44
C 0.65 0.62 2.50
C -0.70 1.07 1.94
N -1.28 0.19 0.95
C -1.61 -1.15 1.37
C -0.95 0.38 -0.38
C -1.02 -0.52 -1.37
C -0.74 -0.14 -2.79
O 0.35 -0.85 -3.37
C 1.58 -0.50 -2.78
H 1.86 1.48 0.92
H 1.48 -0.23 0.69
H 2.69 0.25 1.88
H 0.53 -0.34 3.00
H 0.94 1.33 3.27
H -1.42 1.16 2.77
H -0.60 2.06 1.49
H -2.43 -1.53 0.76
H -0.77 -1.84 1.28
H -1.94 -1.12 2.41
H -0.64 1.39 -0.60
H -1.30 -1.55 -1.18
H -0.55 0.94 -2.85
H -1.59 -0.37 -3.43
H 1.62 -0.78 -1.73
H 1.77 0.57 -2.87
H 2.35 -1.04 -3.33